## Vibrations of CC#C[C@H]1CC[C@H]1[SiH3], C7H12Si (calculated, gas phase, harmonic)

Vibrational wavenumbers, cm⁻¹: 31, 63, 88, 160, 169, 194, 236, 292, 320, 466, 494, 545, 601, 664, 737, 742, 872, 916, 940, 946, 960, 968, 973, 1020, 1025, 1056, 1057, 1071, 1184, 1195, 1218, 1241, 1261, 1271, 1294, 1364, 1420, 1491, 1492, 1493, 1510, 2235, 2246, 2257, 2308, 3047, 3054, 3057, 3069, 3078, 3108, 3120, 3122, 3140
Zero-point energy: 4.456 eV
Entropy at 298.15 K (vibrations below 60 cm^-1 counted as 60): 413.8 J/(mol K)
Rotational constants (GHz): 2.537, 1.088, 0.838